Conformers, computed (gas phase, atoms numbered as in the SMILES, hydrogens last, ±0.4 kJ/mol)

**CNC(=O)[C@@H](N)[S@](C)=O**

conformer: shape | energy above the lowest (kJ/mol)
- 1: C1-N2-C3-O4 -5°; N2-C3-C5-N6 -174°; C3-C5-N6-H15 -121°; C3-C5-S7-C8 176°; hydrogen bond N2-H···O9 1.99 Å; hydrogen bond N6-H···O4 2.09 Å | 0.0
- 2: C1-N2-C3-O4 -2°; N2-C3-C5-N6 20°; C3-C5-N6-H15 65°; C3-C5-S7-C8 -55° | 7.5
- 3: C1-N2-C3-O4 -1°; N2-C3-C5-N6 -3°; C3-C5-N6-H15 142°; C3-C5-S7-C8 -48°; hydrogen bond N2-H···N6 2.16 Å; hydrogen bond N6-H···O9 2.04 Å | 7.7
- 4: C1-N2-C3-O4 -3°; N2-C3-C5-N6 -8°; C3-C5-N6-H15 88°; C3-C5-S7-C8 40°; hydrogen bond N6-H···O9 2.26 Å | 13.1
- 5: C1-N2-C3-O4 4°; N2-C3-C5-N6 -66°; C3-C5-N6-H15 58°; C3-C5-S7-C8 50°; hydrogen bond N2-H···O9 1.97 Å | 13.5

**CNC(=O)[C@@H](N)[N+](=O)[O-]**

- 1: C1-N2-C3-O4 1°; N2-C3-C5-N6 28°; C3-C5-N6-H15 -168°; C3-C5-N7-O8 97° | 0.0
- 2: C1-N2-C3-O4 -5°; N2-C3-C5-N6 -176°; C3-C5-N6-H15 -131°; C3-C5-N7-O8 -100°; hydrogen bond N2-H···O9 2.13 Å; hydrogen bond N6-H···O4 2.11 Å | 1.3
- 3: C1-N2-C3-O4 -175°; N2-C3-C5-N6 139°; C3-C5-N6-H15 167°; C3-C5-N7-O8 59° | 9.3
- 4: C1-N2-C3-O4 -5°; N2-C3-C5-N6 -147°; C3-C5-N6-H15 -23°; C3-C5-N7-O8 155°; hydrogen bond N2-H···O9 2.07 Å; hydrogen bond N6-H···O4 2.17 Å | 15.7

**CNC(=O)[C@@H](N)c1ccc(F)cc1**

- 1: C1-N2-C3-O4 5°; N2-C3-C5-N6 -23°; C3-C5-N6-H19 -71°; C3-C5-C7-C8 80° | 0.0
- 2: C1-N2-C3-O4 0°; N2-C3-C5-N6 -145°; C3-C5-N6-H19 -156°; C3-C5-C7-C8 95° | 2.4
- 3: C1-N2-C3-O4 -4°; N2-C3-C5-N6 12°; C3-C5-N6-H19 84°; C3-C5-C7-C8 -47° | 6.0
- 4: C1-N2-C3-O4 -2°; N2-C3-C5-N6 16°; C3-C5-N6-H19 -159°; C3-C5-C7-C8 -45°; hydrogen bond N2-H···N6 2.13 Å | 6.7
- 5: C1-N2-C3-O4 -6°; N2-C3-C5-N6 150°; C3-C5-N6-H19 32°; C3-C5-C7-C8 123° | 7.2

**CNC(=O)[C@@H](N)c1ccccc1**

- 1: C1-N2-C3-O4 5°; N2-C3-C5-N6 -23°; C3-C5-N6-H18 -72°; C3-C5-C7-C8 81° | 0.0
- 2: C1-N2-C3-O4 -2°; N2-C3-C5-N6 -146°; C3-C5-N6-H18 -157°; C3-C5-C7-C8 95° | 1.5
- 3: C1-N2-C3-O4 -4°; N2-C3-C5-N6 11°; C3-C5-N6-H18 -160°; C3-C5-C7-C8 -47° | 5.6
- 4: C1-N2-C3-O4 -2°; N2-C3-C5-N6 14°; C3-C5-N6-H18 -159°; C3-C5-C7-C8 -46°; hydrogen bond N2-H···N6 2.13 Å | 6.3
- 5: C1-N2-C3-O4 -7°; N2-C3-C5-N6 153°; C3-C5-N6-H18 149°; C3-C5-C7-C8 120°; hydrogen bond N6-H···O4 2.18 Å | 6.4

**CNC(=O)[C@@H](N)c1cccs1**

- 1: C1-N2-C3-O4 -2°; N2-C3-C5-N6 -146°; C3-C5-N6-H17 -38°; C3-C5-C7-C8 89° | 0.0
- 2: C1-N2-C3-O4 3°; N2-C3-C5-N6 -24°; C3-C5-N6-H17 170°; C3-C5-C7-C8 88° | 1.3
- 3: C1-N2-C3-O4 3°; N2-C3-C5-N6 -23°; C3-C5-N6-H17 169°; C3-C5-C7-C8 -99° | 4.1
- 4: C1-N2-C3-O4 -4°; N2-C3-C5-N6 0°; C3-C5-N6-H17 -149°; C3-C5-C7-C8 27°; hydrogen bond N2-H···N6 2.11 Å | 5.4
- 5: C1-N2-C3-O4 -7°; N2-C3-C5-N6 157°; C3-C5-N6-H17 30°; C3-C5-C7-C8 122°; hydrogen bond N6-H···O4 2.17 Å | 8.1